Computed bond dissociation enthalpies (isolated molecules, 298.15 K, some bonds left out, ±2 kJ/mol):

**COC(=O)C(NC(=O)c1ccccc1)N(C)C**

bond: radicals formed | bond dissociation enthalpy (kJ/mol)
C-O: C[O] + CN(C)C([C]=O)NC(=O)c1ccccc1 | 425
C-C: CO[C]=O + CN(C)[CH]NC(=O)c1ccccc1 | 356
C-N: COC(=O)[CH]N(C)C + [NH]C(=O)c1ccccc1 | 330
C-N: COC(=O)C([NH])N(C)C + O=[C]c1ccccc1 | 413
C-C: COC(=O)C(N[C]=O)N(C)C + [c]1ccccc1 | 431
C-N: COC(=O)[CH]NC(=O)c1ccccc1 + C[N]C | 270
C-N: C[N]C(NC(=O)c1ccccc1)C(=O)OC + [CH3] | 337
C-H: [CH2]OC(=O)C(NC(=O)c1ccccc1)N(C)C + [H] | 418
C-H: COC(=O)[C](NC(=O)c1ccccc1)N(C)C + [H] | 345
N-H: COC(=O)C([N]C(=O)c1ccccc1)N(C)C + [H] | 454
C-H: COC(=O)C(NC(=O)c1[c]cccc1)N(C)C + [H] | 471
C-H: COC(=O)C(NC(=O)c1c[c]ccc1)N(C)C + [H] | 473
C-H: COC(=O)C(NC(=O)c1cc[c]cc1)N(C)C + [H] | 478
C-H: [CH2]N(C)C(NC(=O)c1ccccc1)C(=O)OC + [H] | 390

**O=C(C=Cc1ccco1)OCc1ccc(F)cc1**

C-C: O=[C]OCc1ccc(F)cc1 + [CH]=Cc1ccco1 | 455
C-C: [CH]=CC(=O)OCc1ccc(F)cc1 + [c]1ccco1 | 542
C-O: O=[C]C=Cc1ccco1 + [O]Cc1ccc(F)cc1 | 419
C-O: [O]C(=O)C=Cc1ccco1 + [CH2]c1ccc(F)cc1 | 323
C-C: [CH2]OC(=O)C=Cc1ccco1 + Fc1cc[c]cc1 | 428
C-F: O=C(C=Cc1ccco1)OCc1cc[c]cc1 + [F] | 530
C-H: O=C([C]=Cc1ccco1)OCc1ccc(F)cc1 + [H] | 479
C-H: O=C(C=[C]c1ccco1)OCc1ccc(F)cc1 + [H] | 452
C-H: O=C(C=Cc1[c]cco1)OCc1ccc(F)cc1 + [H] | 503
C-H: O=C(C=Cc1c[c]co1)OCc1ccc(F)cc1 + [H] | 503
C-H: O=C(C=Cc1cc[c]o1)OCc1ccc(F)cc1 + [H] | 501
C-H: O=C(C=Cc1ccco1)O[CH]c1ccc(F)cc1 + [H] | 365
C-H: O=C(C=Cc1ccco1)OCc1[c]cc(F)cc1 + [H] | 473
C-H: O=C(C=Cc1ccco1)OCc1c[c]c(F)cc1 + [H] | 482

**C=COCC(F)F**

C-O: [CH]=C + [O]CC(F)F | 424
C-O: C=C[O] + [CH2]C(F)F | 274
C-C: [CH2]OC=C + F[CH]F | 385
C-F: C=COC[CH]F + [F] | 504
C-H: [CH]=COCC(F)F + [H] | 473
C-H: C=[C]OCC(F)F + [H] | 463
C-H: C=CO[CH]C(F)F + [H] | 410
C-H: C=COC[C](F)F + [H] | 429

**CC(=O)Oc1ccccc1-c1ccccc1**

C-C: [CH3] + O=[C]Oc1ccccc1-c1ccccc1 | 394
C-O: C[C]=O + [O]c1ccccc1-c1ccccc1 | 317
C-O: CC([O])=O + [c]1ccccc1-c1ccccc1 | 419
C-C: CC(=O)Oc1[c]cccc1 + [c]1ccccc1 | 500
C-H: [CH2]C(=O)Oc1ccccc1-c1ccccc1 + [H] | 414
C-H: CC(=O)Oc1[c]cccc1-c1ccccc1 + [H] | 479
C-H: CC(=O)Oc1c[c]ccc1-c1ccccc1 + [H] | 473
C-H: CC(=O)Oc1cc[c]cc1-c1ccccc1 + [H] | 474
C-H: CC(=O)Oc1ccc[c]c1-c1ccccc1 + [H] | 473
C-H: CC(=O)Oc1ccccc1-c1[c]cccc1 + [H] | 474
C-H: CC(=O)Oc1ccccc1-c1c[c]ccc1 + [H] | 471
C-H: CC(=O)Oc1ccccc1-c1cc[c]cc1 + [H] | 472

**Cc1cc2cccc(Cl)c2[nH]1**

C-C: [CH3] + Clc1cccc2c[c][nH]c12 | 468
C-Cl: Cc1cc2ccc[c]c2[nH]1 + [Cl] | 414
C-H: [CH2]c1cc2cccc(Cl)c2[nH]1 + [H] | 365
C-H: Cc1[c]c2cccc(Cl)c2[nH]1 + [H] | 502
C-H: Cc1cc2[c]ccc(Cl)c2[nH]1 + [H] | 475
C-H: Cc1cc2c[c]cc(Cl)c2[nH]1 + [H] | 473
C-H: Cc1cc2cc[c]c(Cl)c2[nH]1 + [H] | 480

**SCOc1cccc(-c2ccccc2)c1**

C-S: [SH] + [CH2]Oc1cccc(-c2ccccc2)c1 | 303
C-O: [CH2]S + [O]c1cccc(-c2ccccc2)c1 | 253
C-O: [O]CS + [c]1cccc(-c2ccccc2)c1 | 421
C-C: SCOc1c[c]ccc1 + [c]1ccccc1 | 495
S-H: [S]COc1cccc(-c2ccccc2)c1 + [H] | 364
C-H: S[CH]Oc1cccc(-c2ccccc2)c1 + [H] | 394
C-H: SCOc1[c]ccc(-c2ccccc2)c1 + [H] | 470
C-H: SCOc1c[c]cc(-c2ccccc2)c1 + [H] | 472
C-H: SCOc1cc[c]c(-c2ccccc2)c1 + [H] | 475
C-H: SCOc1cccc(-c2[c]cccc2)c1 + [H] | 471
C-H: SCOc1cccc(-c2c[c]ccc2)c1 + [H] | 471
C-H: SCOc1cccc(-c2cc[c]cc2)c1 + [H] | 473
C-H: SCOc1[c]c(-c2ccccc2)ccc1 + [H] | 467

**C=C(C)C1C=C(P(C)C)C1**

C-C: C=[C]C1C=C(P(C)C)C1 + [CH3] | 416
C-C: C=[C]C + CP(C)C1=C[CH]C1 | 372
C-P: C=C(C)C1C=[C]C1 + C[P]C | 365
C-P: C=C(C)C1C=C([P]C)C1 + [CH3] | 292
C-H: [CH]=C(C)C1C=C(P(C)C)C1 + [H] | 469
C-H: [CH2]C(=C)C1C=C(P(C)C)C1 + [H] | 372
C-H: C=C(C)[C]1C=C(P(C)C)C1 + [H] | 335
C-H: C=C(C)C1[C]=C(P(C)C)C1 + [H] | 466
C-H: [CH2]P(C)C1=CC(C(=C)C)C1 + [H] | 411
C-H: C=C(C)C1[CH]C(P(C)C)=C1 + [H] | 386

**CN=C(CC=O)CC(C)=O**

C-N: [CH3] + CC(=O)CC(=[N])CC=O | 306
C-C: CN=[C]CC(C)=O + [CH2]C=O | 336
C-C: [CH2]C(CC(C)=O)=NC + [CH]=O | 309
C-C: CN=[C]CC=O + [CH2]C(C)=O | 342
C-C: [CH2]C(CC=O)=NC + C[C]=O | 308
C-C: CN=C(C[C]=O)CC=O + [CH3] | 358
C-H: [CH2]N=C(CC=O)CC(C)=O + [H] | 366
C-H: CN=C([CH]C=O)CC(C)=O + [H] | 356
C-H: CN=C(C[C]=O)CC(C)=O + [H] | 376
C-H: CN=C([CH]C(C)=O)CC=O + [H] | 363
C-H: [CH2]C(=O)CC(CC=O)=NC + [H] | 404